# Calculated geometry (isolated molecules, Å, at the energy minimum)

21
C6H11O3P
C 0.880 -0.926 -2.314
H -0.582 3.077 1.584
H 1.311 1.201 1.507
C 0.906 -0.842 0.969
H 0.908 -1.237 1.987
H -1.398 -1.663 0.562
C -0.415 -1.074 -1.584
H 1.920 -0.955 0.583
O -1.287 0.142 2.446
H -1.117 -1.655 -2.178
O 1.661 -0.020 -2.157
C -0.759 0.941 1.703
H 0.511 1.049 -0.024
H 1.988 -1.784 -3.542
H -0.820 -0.083 -1.399
O 1.118 -1.948 -3.157
H -1.693 2.370 0.427
C 0.535 0.631 0.983
C -1.344 2.308 1.459
P -0.150 -2.017 0.011
H -2.174 2.485 2.135

Structure: CC(=O)CC[P@H]CC(=O)O

16
C4H9O2P
H -2.018 -1.316 -1.929
H -0.073 -0.974 1.254
P 2.485 0.648 0.535
C -1.900 -1.136 -0.865
H 0.806 1.188 2.161
O -0.058 0.187 -1.553
H 1.647 0.813 -1.461
H 2.277 -0.761 0.455
H 0.496 1.983 0.637
H -1.274 0.281 1.326
H -1.789 -2.081 -0.335
H -2.791 -0.648 -0.471
C -0.346 -0.006 0.822
O 2.482 1.067 -1.036
C -0.696 -0.266 -0.623
C 0.751 1.019 1.083

Structure: CC(=O)CC[P@H]O

21
C6H11O3P
C -1.218 -2.017 0.639
H 0.668 0.872 -3.526
P 1.481 2.065 0.407
O 1.380 -0.647 -0.839
H -0.287 -2.436 0.256
H 0.459 -0.879 -3.227
C 0.163 1.517 1.563
C 0.942 0.258 -1.501
H -0.777 0.289 -2.700
H 2.387 1.017 0.691
O -1.676 0.198 -0.106
H 0.754 -0.570 1.744
C 0.291 0.119 -2.839
O 0.959 1.553 -1.103
C -1.079 -0.520 0.668
H 0.516 1.924 2.517
C -0.153 0.037 1.727
H -0.741 2.071 1.307
H -1.370 -2.411 1.644
H -2.042 -2.304 -0.007
H -0.658 -0.135 2.684

Structure: CC(=O)CC[P@H]OC(C)=O

26
C10H13O2P
H -2.077 0.736 0.160
P -1.284 -1.352 -0.716
H -0.915 -1.000 4.281
H 0.636 2.829 -3.245
H -2.757 0.385 -1.424
C 0.512 -1.135 1.221
H 3.231 -1.163 3.232
C -0.758 1.209 -2.998
H -1.085 2.386 -1.288
H 1.462 -1.050 4.967
H 1.307 1.223 -3.479
C -0.135 -1.045 3.534
H -1.529 -1.050 1.900
O -1.612 0.624 -3.628
O 0.265 -1.144 -0.126
C -0.487 -1.070 2.186
C 1.197 -1.075 3.920
H 0.264 1.917 -4.738
C -1.829 0.400 -0.848
H -0.841 -1.483 -2.047
C 1.853 -1.168 1.600
C -0.824 1.342 -1.491
C 2.189 -1.137 2.944
C 0.431 1.845 -3.668
H 2.609 -1.221 0.830
H 0.176 1.197 -1.077

Structure: CC(=O)CC[P@H]Oc1ccccc1

25
C10H12ClOP
C -2.163 0.855 -1.259
C 0.114 1.330 -0.557
C -1.719 1.503 1.027
C -0.498 -2.093 0.816
C -0.368 1.617 0.725
H 2.379 -2.145 -0.047
H -1.137 -1.468 0.187
H 0.320 1.910 1.507
H -1.000 -2.293 1.758
C -2.606 1.124 0.028
C -0.804 0.953 -1.541
P 1.898 1.507 -0.905
Cl -4.291 0.978 0.396
H -0.315 -3.021 0.274
H 1.831 0.957 -2.205
H 2.815 0.258 0.960
H 3.565 -0.157 -0.567
H -2.082 1.706 2.023
H -0.459 0.729 -2.541
H 1.191 -1.342 -1.054
C 1.746 -1.254 -0.118
C 0.787 -1.352 1.057
O 1.061 -0.871 2.135
C 2.603 0.005 -0.078
H -2.869 0.565 -2.024

Structure: CC(=O)CC[P@H]c1ccc(Cl)cc1

20
C6H11O2P
H -2.000 2.103 1.557
H 1.879 2.042 -0.521
H -2.394 -1.406 0.094
C -1.369 -1.045 0.218
C -1.454 0.474 0.288
H 1.180 1.078 -1.840
H 1.603 -2.110 0.219
C 1.361 -1.399 -0.569
H 2.881 0.875 -1.422
H 2.011 -1.582 -1.426
H -2.594 0.508 2.106
H -0.508 -0.731 -2.055
C 1.524 -0.003 -0.034
H -0.886 0.911 2.271
C -1.767 1.046 1.642
O -1.303 1.172 -0.690
O 1.331 0.229 1.144
P -0.367 -1.795 -1.139
C 1.890 1.076 -1.014
H -1.019 -1.442 1.172

Structure: CC(=O)CPCC(C)=O